Electron affinities of radicals, calculated (gas phase, 298.15 K, from a machine-learned potential, ±2 kJ/mol):

radical: anion | electron affinity (kJ/mol)
COC(=O)COC(=O)[CH]OP(=O)(O)O: COC(=O)COC(=O)[CH-]OP(=O)(O)O | 256
COC(=O)COC(=O)COP([O])(=O)O: COC(=O)COC(=O)COP(=O)([O-])O | 426
COC(=O)[CH]OC(=O)CO[N+](=O)[O-]: COC(=O)[CH-]OC(=O)CO[N+](=O)[O-] | 231
COC(=O)[CH]OC(=O)CS: COC(=O)[CH-]OC(=O)CS | 190
COC(=O)COC(=O)[CH]S: COC(=O)COC(=O)[CH-]S | 184
COC(=O)COC(=O)C[S]: COC(=O)COC(=O)C[S-] | 238
COC(=O)[CH]OC(=O)CSC: COC(=O)[CH-]OC(=O)CSC | 192
COC(=O)COC(=O)[CH]SC: COC(=O)COC(=O)[CH-]SC | 192
COC(=O)[CH]OC(=O)C[N+](=O)[O-]: COC(=O)[CH-]OC(=O)C[N+](=O)[O-] | 217
COC(=O)[CH]Oc1ccccc1: COC(=O)[CH-]Oc1ccccc1 | 166
COC(=O)[CH]S: COC(=O)[CH-]S | 159
COC(=O)C[S]: COC(=O)C[S-] | 229
COC(=O)[CH][Si](C)(C)C: COC(=O)[CH-][Si](C)(C)C | 207
COC(=O)[CH]c1ccc(C)cc1: COC(=O)[CH-]c1ccc(C)cc1 | 182
COC(=O)[CH]c1ccc(N)cc1: COC(=O)[CH-]c1ccc(N)cc1 | 162
COC(=O)Cc1ccc([NH])cc1: COC(=O)Cc1ccc([NH-])cc1 | 169
CO[CH]C(=O)OCC#N: CO[CH-]C(=O)OCC#N | 181
COCC(=O)O[CH]C#N: COCC(=O)O[CH-]C#N | 182
CO[CH]C(=O)OCC(=O)O: CO[CH-]C(=O)OCC(=O)O | 228
COCC(=O)O[CH]C(=O)O: COCC(=O)O[CH-]C(=O)O | 193
COCC(=O)OCC([O])=O: COCC(=O)OCC(=O)[O-] | 387